Molecules relaxed and distorted, calculated positions (bohr). Atoms in the order of the SMILES, hydrogens last

## C=CC/C=C/c1cccc(CC=C)c1

Relaxed:
{"atoms": ["C", "C", "C", "C", "C", "C", "C", "C", "C", "C", "C", "C", "C", "C", "H", "H", "H", "H", "H", "H", "H", "H", "H", "H", "H", "H", "H", "H", "H", "H"],
 "positions": [[-8.116, 4.66, 3.535], [-7.457, 2.995, 1.766], [-6.395, 0.421, 2.308], [-3.753, 0.161, 1.316], [-3.063, -1.506, -0.454], [-0.512, -1.826, -1.5], [0.046, -4.013, -2.871], [2.451, -4.4, -3.855], [4.325, -2.599, -3.495], [3.806, -0.385, -2.158], [5.837, 1.549, -1.718], [7.224, 1.241, 0.75], [6.765, -0.523, 2.484], [1.394, -0.022, -1.183], [-7.939, 4.215, 5.523], [-8.847, 6.502, 3.043], [-7.638, 3.499, -0.213], [-7.586, -1.027, 1.444], [-6.416, 0.11, 4.35], [-2.367, 1.447, 2.111], [-4.482, -2.799, -1.179], [-1.415, -5.415, -3.155], [2.855, -6.101, -4.908], [6.198, -2.899, -4.26], [7.211, 1.475, -3.258], [5.018, 3.445, -1.776], [8.716, 2.606, 1.09], [7.855, -0.598, 4.209], [5.297, -1.921, 2.227], [0.992, 1.711, -0.172]]}

0.3736 hartree higher:
{"atoms": ["C", "C", "C", "C", "C", "C", "C", "C", "C", "C", "C", "C", "C", "C", "H", "H", "H", "H", "H", "H", "H", "H", "H", "H", "H", "H", "H", "H", "H", "H"],
 "positions": [[-7.977, 4.714, 3.718], [-7.53, 2.652, 1.812], [-6.575, 0.594, 2.471], [-3.925, -0.167, 1.194], [-3.066, -1.375, -0.391], [-0.387, -2.064, -1.405], [0.019, -3.873, -3.038], [2.417, -4.359, -3.923], [4.198, -2.699, -3.529], [3.643, -0.509, -2.406], [5.744, 1.672, -1.907], [7.439, 1.337, 0.828], [6.891, -0.348, 2.284], [1.494, -0.105, -1.185], [-7.721, 4.037, 5.582], [-8.745, 6.644, 3.095], [-7.565, 3.444, 0.058], [-7.73, -0.972, 1.384], [-6.438, 0.151, 4.349], [-2.18, 1.417, 2.053], [-4.595, -2.77, -1.23], [-1.545, -5.356, -3.301], [2.987, -6.432, -4.799], [6.065, -2.737, -4.319], [7.124, 1.429, -3.387], [5.068, 3.308, -1.685], [8.472, 2.551, 1.224], [7.905, -0.741, 4.133], [5.32, -1.863, 2.119], [1.171, 1.998, -0.105]]}

## CSc1cccnc1OS(C)(=O)=O

0.0354 hartree higher:
{"atoms": ["C", "S", "C", "C", "C", "C", "N", "C", "O", "S", "C", "O", "O", "H", "H", "H", "H", "H", "H", "H", "H", "H"],
 "positions": [[6.949, 0.386, 0.296], [4.046, 1.782, -0.772], [1.904, -0.658, -0.156], [2.476, -3.016, 0.856], [0.537, -4.747, 1.267], [-1.914, -4.085, 0.653], [-2.501, -1.834, -0.356], [-0.652, -0.234, -0.717], [-1.222, 2.06, -1.847], [-3.034, 4.011, -0.359], [-6.012, 3.354, -1.37], [-2.686, 3.627, 2.278], [-2.542, 6.375, -1.517], [8.386, 1.822, -0.004], [7.433, -1.283, -0.805], [6.87, -0.07, 2.3], [4.397, -3.505, 1.337], [0.939, -6.583, 2.059], [-3.47, -5.372, 0.951], [-7.391, 4.216, -0.316], [-6.209, 3.117, -3.285], [-6.261, 1.025, -0.617]]}

Relaxed:
{"atoms": ["C", "S", "C", "C", "C", "C", "N", "C", "O", "S", "C", "O", "O", "H", "H", "H", "H", "H", "H", "H", "H", "H"],
 "positions": [[6.949, 0.386, 0.296], [4.046, 1.782, -0.772], [1.904, -0.658, -0.156], [2.476, -3.016, 0.856], [0.537, -4.747, 1.267], [-1.914, -4.085, 0.653], [-2.501, -1.834, -0.356], [-0.652, -0.234, -0.717], [-1.222, 2.06, -1.847], [-3.034, 4.011, -0.359], [-6.053, 2.966, -1.244], [-2.686, 3.627, 2.278], [-2.542, 6.375, -1.517], [8.386, 1.822, -0.004], [7.433, -1.283, -0.805], [6.87, -0.07, 2.3], [4.397, -3.505, 1.337], [0.939, -6.583, 2.059], [-3.47, -5.372, 0.951], [-7.391, 4.216, -0.316], [-6.209, 3.117, -3.285], [-6.261, 1.025, -0.617]]}